Effects of one substituent, computed (gas phase, 298.15 K, ±2 kJ/mol)

Bond dissociation enthalpy:

substituent: molecule; product; bond dissociation enthalpy (kJ/mol)
aminomethyl: COC(C)CCCN; C[CH]OC + [CH2]CCN; 356.7
nitro: COC(C)CC[N+](=O)[O-]; C[CH]OC + [CH2]C[N+](=O)[O-]; 368.7
methoxy: COCCC(C)OC; [CH2]COC + C[CH]OC; 362.9
dimethylamino: COC(C)CCN(C)C; C[CH]OC + [CH2]CN(C)C; 357.8
H: CCC(C)OC; [CH2]C + C[CH]OC; 355.0
methoxycarbonyl: COC(=O)CCC(C)OC; [CH2]CC(=O)OC + C[CH]OC; 359.6
methylthio: COC(C)CCSC; C[CH]OC + [CH2]CSC; 355.8
acetyl: COC(C)CCC(C)=O; C[CH]OC + [CH2]CC(C)=O; 361.5
acetamido: COC(C)CCNC(C)=O; C[CH]OC + [CH2]CNC(C)=O; 366.2
acetoxy: COC(C)CCOC(C)=O; C[CH]OC + [CH2]COC(C)=O; 364.0
carboxy: COC(C)CCC(=O)O; C[CH]OC + [CH2]CC(=O)O; 361.9
ethynyl: C#CCCC(C)OC; C#CC[CH2] + C[CH]OC; 364.3

bromo: CC(C)(C)c1c[nH]c(Br)n1; CC(C)(C)C1=C[N]C(Br)=N1 + [H]; 381.2
methylthio: CSc1nc(C(C)(C)C)c[nH]1; CSC1=NC(C(C)(C)C)=C[N]1 + [H]; 357.5
aminomethyl: CC(C)(C)c1c[nH]c(CN)n1; CC(C)(C)C1=C[N]C(CN)=N1 + [H]; 391.2
cyano: CC(C)(C)c1c[nH]c(C#N)n1; CC(C)(C)C1=C[N]C(C#N)=N1 + [H]; 393.9
isopropyl: CC(C)c1nc(C(C)(C)C)c[nH]1; CC(C)C1=NC(C(C)(C)C)=C[N]1 + [H]; 383.7
carbamoyl: CC(C)(C)c1c[nH]c(C(N)=O)n1; CC(C)(C)C1=C[N]C(C(N)=O)=N1 + [H]; 420.6
H: CC(C)(C)c1c[nH]cn1; CC(C)(C)C1=C[N]C=N1 + [H]; 394.8
phenyl: CC(C)(C)c1c[nH]c(-c2ccccc2)n1; CC(C)(C)C1=C[N]C(c2ccccc2)=N1 + [H]; 364.9
trifluoromethyl: CC(C)(C)c1c[nH]c(C(F)(F)F)n1; CC(C)(C)C1=C[N]C(C(F)(F)F)=N1 + [H]; 402.5
cyclopropyl: CC(C)(C)c1c[nH]c(C2CC2)n1; CC(C)(C)C1=C[N]C(C2CC2)=N1 + [H]; 372.6
vinyl: C=Cc1nc(C(C)(C)C)c[nH]1; C=CC1=NC(C(C)(C)C)=C[N]1 + [H]; 367.1
nitro: CC(C)(C)c1c[nH]c([N+](=O)[O-])n1; CC(C)(C)C1=C[N]C([N+](=O)[O-])=N1 + [H]; 413.7

Proton affinity:

substituent: molecule; product; proton affinity (kJ/mol)
4-nitrophenyl: CS(=O)(=O)CSSCc1ccc([N+](=O)[O-])cc1; CS(=O)(=O)CS[SH+]Cc1ccc([N+](=O)[O-])cc1; 790.8
4-chlorophenyl: CS(=O)(=O)CSSCc1ccc(Cl)cc1; CS(=O)(=O)CS[SH+]Cc1ccc(Cl)cc1; 821.7
chloro: CS(=O)(=O)CSSCCl; CS(=O)(=O)CS[SH+]CCl; 780.9
fluoromethyl: CS(=O)(=O)CSSCCF; CS(=O)(=O)CS[SH+]CCF; 818.2
isopropyl: CC(C)CSSCS(C)(=O)=O; CC(C)C[SH+]SCS(C)(=O)=O; 819.2
tert-butyl: CC(C)(C)CSSCS(C)(=O)=O; CC(C)(C)C[SH+]SCS(C)(=O)=O; 830.5
acetyl: CC(=O)CSSCS(C)(=O)=O; CC(=O)C[SH+]SCS(C)(=O)=O; 820.5
H: CSSCS(C)(=O)=O; C[SH+]SCS(C)(=O)=O; 807.4
propynyl: CC#CCSSCS(C)(=O)=O; CC#CC[SH+]SCS(C)(=O)=O; 817.4
dimethylphosphino: CP(C)CSSCS(C)(=O)=O; CP(C)C[SH+]SCS(C)(=O)=O; 821.8